Reaction enthalpies from bond strengths, computed (gas phase, 298.15 K, bond dissociation enthalpies in kJ/mol, from a machine-learned potential, ±2 kJ/mol):

C#CC=COP(=O)(O)O + OO (hydrogen peroxide) → O=P(O)(O)OC=CO + C#CO (hydroxyacetylene)
Broken: C-C in C#CC=COP(=O)(O)O 589, O-O in OO (hydrogen peroxide) 210
Formed: C-O in O=P(O)(O)OC=CO 480, C-O in C#CO (hydroxyacetylene) 512
ΔH = 799 - 992 = -193 kJ/mol